Tautomeric equilibria (computed, gas phase, 298.15 K, ±0.4 kcal/mol):

| tautomer A | tautomer B | ΔH (A to B) (kcal/mol) | ΔG (A to B) (kcal/mol) |
| --- | --- | --- | --- |
| C=Cc1cnc[nH]1 | C=Cc1c[nH]cn1 | -0.2 | -0.1 |
| CC=C1C=NC=N1 | C=Cc1c[nH]cn1 | -10.6 | -10.3 |
| C=Cc1ncc(C)[nH]1 | C=Cc1nc(C)c[nH]1 | -0.4 | -0.5 |
| CC=C1N=CC(C)=N1 | C=Cc1nc(C)c[nH]1 | -8.5 | -8.5 |
| C=Cc1ncc(N)[nH]1 | C=Cc1nc(N)c[nH]1 | -2.3 | -1.9 |
| CCC1=NC(=N)C=N1 | C=Cc1nc(N)c[nH]1 | -10.2 | -10.1 |
| CC=C1N=CC(N)=N1 | C=Cc1nc(N)c[nH]1 | -2.0 | -2.1 |
| CC=C1N=CC(=N)N1 | C=Cc1nc(N)c[nH]1 | -6.5 | -6.1 |
| CC=C1N=CC=N1 | C=Cc1ncc[nH]1 | -10.6 | -10.6 |
| CC(O)=C1N=CC=N1 | CC(=O)c1ncc[nH]1 | -15.6 | -16.4 |
| C=C(O)C1N=CC=N1 | CC(=O)c1ncc[nH]1 | -35.0 | -35.9 |
| CC(=O)C1N=CC=N1 | CC(=O)c1ncc[nH]1 | -25.3 | -25.1 |
| C=C(O)c1ncc[nH]1 | CC(=O)c1ncc[nH]1 | -11.9 | -12.8 |
| CC(C)=C1NC=CN1 | CC(C)c1ncc[nH]1 | -27.9 | -26.4 |
| CCc1cnc(N)[nH]1 | CCc1c[nH]c(N)n1 | -1.0 | -0.9 |
| CCc1c[nH]c(=N)[nH]1 | CCc1c[nH]c(N)n1 | -10.3 | -9.7 |
| CCc1cnc(O)[nH]1 | CCc1c[nH]c(O)n1 | -0.9 | -0.8 |
| CCc1c[nH]c(=O)[nH]1 | CCc1c[nH]c(O)n1 | 8.5 | 8.7 |
| CCc1cnc[nH]1 | CCc1c[nH]cn1 | -0.9 | -0.8 |
| CC=C1NC=C(F)N1 | CCc1nc(F)c[nH]1 | -31.2 | -30.7 |
| CCc1ncc(F)[nH]1 | CCc1nc(F)c[nH]1 | -5.0 | -4.8 |
| CCC1=NCC(N)=N1 | CCc1nc(N)c[nH]1 | -2.9 | -3.0 |
| CCC1=NCC(=N)N1 | CCc1nc(N)c[nH]1 | -5.5 | -5.4 |
| CCc1ncc(N)[nH]1 | CCc1nc(N)c[nH]1 | -2.5 | -1.9 |
| CCC1=NC(=N)CN1 | CCc1nc(N)c[nH]1 | -7.5 | -7.7 |